Heats of reaction, computed (gas phase, 298.15 K, ±0.7 kcal/mol)

reaction	ΔH (kcal/mol)
CN(C)c1cc(S)ccc1CO + ClCl (chlorine) -> CN(C)c1cc(S)cc(Cl)c1CO + Cl (hydrogen chloride)	-28.9
CN(C)c1cc(S)ccc1CO + ClCl (chlorine) -> CN(C)c1c(CO)ccc(S)c1Cl + Cl (hydrogen chloride)	-25.7
CN(CCC#N)[N+](=O)[O-] + O (water) -> CN(CCC(N)=O)[N+](=O)[O-]	-20.0
CN(CCC#N)[N+](=O)[O-] + ClCl (chlorine) -> N#CCCN(CCl)[N+](=O)[O-] + Cl (hydrogen chloride)	-28.7
CC(=O)OCOc1cccc(OC(C)=O)c1 + ClCl (chlorine) -> CC(=O)Oc1cccc(OC(Cl)OC(C)=O)c1 + Cl (hydrogen chloride)	-29.5
CC(=O)OCOc1cccc(OC(C)=O)c1 + O (water) -> CC(=O)O (acetic acid) + CC(=O)Oc1cccc(OCO)c1	0.4
COC(=O)C1CCCC(C=O)C1 + O (water) -> CO (methanol) + O=CC1CCCC(C(=O)O)C1	5.0
COC(=O)C1CCCC(C=O)C1 + C (methane) -> C=O (formaldehyde) + COC(=O)C1CCCC(C)C1	9.8
NCC(Cc1cccs1)=NO + [H][H] (hydrogen) -> NCC(Cc1cccs1)NO	-12.9
NCC(Cc1cccs1)=NO + O[N+](=O)[O-] (nitric acid) -> NCC(Cc1sccc1[N+](=O)[O-])=NO + O (water)	-28.8
NC(=O)c1ncccn1 + C (methane) -> Cc1ncccn1 + NC=O (formamide)	4.3
NC(=O)c1ncccn1 + O[N+](=O)[O-] (nitric acid) -> NC(=O)c1ncc([N+](=O)[O-])cn1 + O (water)	-24.9
O=C(O)CC1CCC(=O)N1 + ClCl (chlorine) -> O=C(O)CC1(Cl)CCC(=O)N1 + Cl (hydrogen chloride)	-31.7
O=C(O)CC1CCC(=O)N1 + CN (methylamine) -> CNC(=O)CC1CCC(=O)N1 + O (water)	-6.8
O=[N+]([O-])C1CCN(C2CC2)CC1 + ClCl (chlorine) -> O=[N+]([O-])C1(Cl)CCN(C2CC2)CC1 + Cl (hydrogen chloride)	-27.2
O=[N+]([O-])C1CCN(C2CC2)CC1 + [H][H] (hydrogen) -> CCCN1CCC([N+](=O)[O-])CC1	-34.3
NCN1CC(C=O)CC1=O + O (water) -> NCN1CC(C(O)O)CC1=O	-8.3
NCN1CC(C=O)CC1=O + ClCl (chlorine) -> NCN1CC(Cl)(C=O)CC1=O + Cl (hydrogen chloride)	-28.8
CC(C)(C)CC=N + ClCl (chlorine) -> CC(C)(CCl)CC=N + Cl (hydrogen chloride)	-28.6
CC(C)(C)CC=N + ClCl (chlorine) -> CC(C)(C)C(Cl)C=N + Cl (hydrogen chloride)	-29.6
C#Cc1ccc2cc(F)oc2c1 + [H][H] (hydrogen) -> C=Cc1ccc2cc(F)oc2c1	-40.9
C#Cc1ccc2cc(F)oc2c1 + O[N+](=O)[O-] (nitric acid) -> C#Cc1cc([N+](=O)[O-])c2cc(F)oc2c1 + O (water)	-29.2
CN(CP(C)C)C(=O)CCc1ccccc1 + O (water) -> CNCP(C)C + O=C(O)CCc1ccccc1	7.1
CN(CP(C)C)C(=O)CCc1ccccc1 + ClCl (chlorine) -> CN(CP(C)C)C(=O)CCc1ccc(Cl)cc1 + Cl (hydrogen chloride)	-29.6